**Geometry (computed, gas phase, Å, at the energy minimum)**

28
C9H15NO2S
H 1.50 -1.94 1.51
H 0.53 -0.64 -2.12
H -2.80 4.30 1.76
C -2.42 3.33 2.04
C -1.40 1.51 0.99
H 0.79 -3.10 -2.03
C -0.06 -1.21 -1.40
N 1.92 -1.44 0.74
C 0.64 -2.53 -1.12
C 1.98 -2.33 -0.41
C 1.19 -0.20 0.50
O -1.34 0.96 2.07
H 1.78 0.42 -0.19
H -3.21 2.71 2.47
C -0.21 -0.41 -0.11
H 0.01 -3.13 -0.45
H -1.59 2.50 -1.48
O -1.93 2.74 0.84
H 1.11 0.33 1.45
H -0.78 -1.00 0.60
C -0.91 0.91 -0.28
H -1.62 3.43 2.77
S 3.18 -1.70 -1.65
H -0.76 1.11 -2.37
H 2.36 -3.28 -0.06
H -1.04 -1.39 -1.85
C -1.09 1.54 -1.44
H 4.16 -1.49 -0.77

Structure: C=C(C(=O)OC)[C@H]1CC[C@@H](S)NC1

49
C17H28N2O2
H -0.57 -2.92 -3.19
H -0.32 2.51 0.46
C 5.03 1.56 3.46
C -2.75 -2.76 -0.75
H -1.53 -0.08 -3.66
H 0.71 0.03 -0.93
H -3.48 -2.09 -3.40
H 5.17 0.49 3.61
H -3.71 -4.20 -2.00
H 2.49 5.09 1.41
H -2.91 -3.57 -4.15
C 3.51 2.95 2.37
C -0.25 -0.37 0.97
H -1.13 -2.16 -4.66
C 2.28 3.01 1.52
H -1.97 -4.33 -1.99
H -1.94 1.13 -0.53
H -1.14 1.03 2.12
C -1.58 -1.78 -0.63
H -3.68 -2.19 -0.66
C -2.79 -3.61 -2.02
H 0.92 2.39 -0.78
H 4.88 2.06 4.41
H 1.57 0.53 3.00
H -2.73 -3.44 0.11
H 0.63 -1.02 1.09
N -1.24 0.68 -1.09
C 1.55 1.74 1.20
N -0.35 0.40 2.20
C -1.12 -0.84 -2.99
H -1.47 -2.05 1.52
O 4.13 3.90 2.77
H -0.65 -2.31 -0.86
O 3.86 1.68 2.65
H 1.05 4.38 0.48
C 0.86 1.16 2.47
H 0.60 1.98 3.14
C -2.70 -2.85 -3.34
C -1.48 -1.24 0.79
H 2.29 1.01 0.86
C 0.51 1.89 0.10
C -1.32 -2.23 -3.58
C -0.03 0.52 -0.29
C 1.91 4.23 1.11
H -2.37 -0.64 1.00
C -1.75 -0.60 -1.62
H 5.89 1.99 2.96
H -2.82 -0.45 -1.75
H -0.05 -0.63 -2.91

Structure: C=C(C(=O)OC)[C@H]1CN[C@H]2C[C@H]3CCCCC[C@@H]3N[C@H]2C1

49
C17H28N2O2
H -3.35 -1.98 1.08
H -3.62 -4.22 -0.46
C -1.89 -2.38 -1.42
H 1.09 0.85 3.04
C -1.19 -1.80 0.99
H -1.69 -4.42 -2.01
C 2.38 1.51 1.61
C -2.47 -2.44 1.54
H 3.43 2.03 -0.16
C 1.81 0.75 -0.71
H -0.59 -3.98 -0.73
C 0.47 0.28 -0.16
C 1.84 5.56 -2.99
C -0.70 -0.64 1.85
H 1.67 4.89 -3.83
H 0.47 3.35 1.53
C 0.62 -0.10 1.31
C -2.62 -4.44 -0.09
N 1.06 1.07 2.05
H -0.40 -2.57 1.01
C -1.33 -1.33 -0.46
C 1.69 3.20 -0.17
H 1.24 6.45 -3.08
H 1.37 -0.92 1.36
H -2.98 -2.25 -1.49
H -1.44 0.17 1.84
H 2.68 2.36 2.22
H 1.71 1.05 -1.75
H -3.33 -4.38 1.92
H -0.58 -0.96 2.89
H 2.51 -0.09 -0.67
H 0.36 4.75 0.31
C 0.79 3.81 0.61
H 0.62 -1.55 -1.04
H 2.90 5.81 -2.95
C -1.62 -3.85 -1.09
H 3.13 0.72 1.75
H -1.59 -4.36 1.79
H -1.50 -2.14 -2.41
C 2.12 3.83 -1.46
N -0.06 -0.80 -0.99
O 1.43 4.93 -1.77
C 2.39 1.90 0.14
H -2.52 -5.53 -0.09
C -2.50 -3.95 1.35
H -0.25 1.11 -0.21
H -2.02 -0.47 -0.45
O 3.00 3.39 -2.16
H -2.54 -2.23 2.61

Structure: C=C(C(=O)OC)[C@H]1CN[C@H]2C[C@H]3CCCCC[C@@H]3N[C@@H]2C1